## Vibrations (computed, isolated molecules, harmonic)

### CN(C)CCO, C4H11NO

Harmonic vibrations (cm^-1): 69, 138, 243, 263, 293, 370, 410, 430, 526, 568, 795, 902, 971, 1065, 1072, 1092, 1116, 1125, 1185, 1212, 1259, 1310, 1316, 1370, 1402, 1444, 1452, 1470, 1492, 1495, 1507, 1509, 1519, 1533, 2948, 2950, 2955, 3011, 3080, 3081, 3089, 3097, 3128, 3134, 3736
Zero-point energy: 407.5 kJ/mol
Entropy at 298.15 K (vibrations below 60 cm^-1 counted as 60): 348.2 J/(mol K)
Rotational constants (GHz): 5.868, 2.247, 2.070

### C=C[C@@H](O/C=C/CC#N)[N+](=O)[O-], C7H8N2O3

Harmonic vibrations (cm^-1): 36, 56, 68, 79, 102, 128, 198, 227, 244, 292, 340, 352, 366, 412, 494, 571, 614, 717, 727, 790, 802, 887, 898, 962, 965, 972, 978, 1010, 1062, 1096, 1202, 1226, 1245, 1303, 1308, 1326, 1352, 1364, 1387, 1392, 1472, 1481, 1632, 1701, 1719, 2302, 3054, 3090, 3102, 3156, 3195, 3196, 3222, 3253
Zero-point energy: 389.6 kJ/mol
Entropy at 298.15 K (vibrations below 60 cm^-1 counted as 60): 466.0 J/(mol K)
Rotational constants (GHz): 1.853, 0.473, 0.429

### N#CCCC(=O)[C@@H](O)CO, C6H9NO3

Harmonic vibrations (cm^-1): 46, 68, 90, 99, 125, 200, 224, 286, 350, 366, 390, 443, 474, 520, 529, 632, 734, 796, 849, 913, 962, 983, 1031, 1060, 1089, 1120, 1164, 1193, 1237, 1256, 1310, 1324, 1357, 1383, 1409, 1425, 1449, 1465, 1480, 1512, 1768, 2301, 2984, 3049, 3052, 3082, 3094, 3115, 3131, 3712, 3815
Zero-point energy: 397.5 kJ/mol
Entropy at 298.15 K (vibrations below 60 cm^-1 counted as 60): 432.6 J/(mol K)
Rotational constants (GHz): 2.631, 0.641, 0.565

### CS[C@@H]1C[C@@H](N)C[C@]1(F)C(C)C, C9H18FNS

Harmonic vibrations (cm^-1): 26, 55, 96, 115, 132, 166, 187, 222, 229, 242, 271, 286, 313, 329, 342, 372, 401, 446, 489, 517, 639, 659, 730, 751, 815, 843, 864, 883, 905, 934, 963, 973, 977, 978, 990, 1018, 1076, 1093, 1105, 1133, 1140, 1165, 1196, 1226, 1230, 1267, 1281, 1285, 1321, 1337, 1349, 1359, 1360, 1399, 1404, 1421, 1425, 1471, 1474, 1491, 1493, 1499, 1501, 1514, 1524, 1660, 3039, 3041, 3043, 3045, 3056, 3058, 3077, 3081, 3114, 3116, 3120, 3121, 3124, 3124, 3134, 3146, 3490, 3580
Zero-point energy: 693.0 kJ/mol
Entropy at 298.15 K (vibrations below 60 cm^-1 counted as 60): 487.4 J/(mol K)
Rotational constants (GHz): 0.879, 0.786, 0.501

### CS[C@@H]1C[C@H](N)C[C@@]1(F)C(C)C, C9H18FNS

Harmonic vibrations (cm^-1): 43, 54, 70, 108, 144, 188, 198, 204, 234, 243, 268, 290, 311, 341, 353, 389, 426, 464, 486, 507, 604, 632, 714, 741, 820, 853, 887, 896, 911, 935, 958, 974, 978, 989, 1011, 1034, 1046, 1065, 1078, 1135, 1155, 1183, 1199, 1233, 1245, 1274, 1295, 1298, 1314, 1339, 1356, 1360, 1366, 1390, 1406, 1423, 1425, 1474, 1476, 1495, 1497, 1502, 1504, 1514, 1523, 1661, 3034, 3035, 3044, 3051, 3057, 3058, 3073, 3079, 3104, 3110, 3115, 3121, 3129, 3132, 3142, 3168, 3486, 3573
Zero-point energy: 693.8 kJ/mol
Entropy at 298.15 K (vibrations below 60 cm^-1 counted as 60): 487.6 J/(mol K)
Rotational constants (GHz): 0.834, 0.825, 0.543

### NCc1ccncn1, C5H7N3

Harmonic vibrations (cm^-1): 67, 165, 230, 253, 374, 444, 493, 584, 686, 756, 815, 851, 871, 988, 992, 1008, 1024, 1086, 1096, 1179, 1186, 1203, 1281, 1302, 1348, 1418, 1424, 1495, 1508, 1603, 1631, 1666, 3024, 3075, 3176, 3188, 3228, 3513, 3603
Zero-point energy: 322.0 kJ/mol
Entropy at 298.15 K (vibrations below 60 cm^-1 counted as 60): 347.7 J/(mol K)
Rotational constants (GHz): 5.265, 1.544, 1.214